**Isomers, calculated (gas phase, 298.15 K)**

**C7H8N2O (±1.9 kJ/mol)**

isomer	relative enthalpy (kJ/mol)
C#C/C=C\C=N\NC(C)=O	128.3
N#CC/N=C/C=C/[C@H]1CO1	123.0
N#CC/C=C/C=N/[C@H]1CO1	100.2
C=C[C@H](C#N)N/C=C\C=O	21.1
CC(=O)C/C=C/C=N/C#N	0.0

**C13H15NO2 (±1.1 kJ/mol)**

isomer	relative enthalpy (kJ/mol)
O=C(Nc1ccccc1)[C@H]1C[C@H]2CC[C@@H]2O1	105.9
O=C(Nc1ccccc1)[C@H]1C[C@@H]2CC[C@H]2O1	105.0
O=C(Nc1ccccc1)[C@H]1C[C@H]2CC[C@H]2O1	1.3
O=C(Nc1ccccc1)[C@H]1C[C@@H]2CC[C@@H]2O1	0.0

**C14H22N4O2S (±1.3 kJ/mol)**

isomer	relative enthalpy (kJ/mol)
NS(=O)(=O)[C@H]1CC[C@H]2CC[C@@H]2[C@H]1CCCc1cnncn1	27.0
NS(=O)(=O)[C@H]1CC[C@H]2CC[C@@H]2[C@@H]1CCCc1cnncn1	22.8
NS(=O)(=O)[C@H]1CC[C@H]2CC[C@H]2[C@H]1CCCc1cnncn1	18.9
NS(=O)(=O)[C@H]1CC[C@H]2CC[C@H]2[C@@H]1CCCc1cnncn1	0.0

**C6H13ClN2OS (±2 kJ/mol)**

isomer	relative enthalpy (kJ/mol)
NC[C@H]1[C@H](Cl)[C@H]1SC[C@@H](N)O	114.7
CS[C@H](CCN)C(=O)NCCl	0.0

**C6H12FNO2 (±1.9 kJ/mol)**

isomer	relative enthalpy (kJ/mol)
COC(=O)[C@H](CN)CCF	37.2
CC(C)COC(=O)[C@H](N)F	0.1
CN(C)[C@H](F)CCC(=O)O	0.0

**C8H11F2NO (±0.9 kJ/mol)**

isomer	relative enthalpy (kJ/mol)
C#CCC/C(=N/CC(F)F)OC	13.4
C#CCC/C(=N\CC(F)F)OC	0.0